## Computed geometry and vibrations of C=C[C@H](OC/C=C/Br)c1ccc(C(F)(F)F)cc1, C13H12BrF3O (gas phase, Å, at the energy minimum)

30
C=C[C@H](OC/C=C/Br)c1ccc(C(F)(F)F)cc1 C13H12BrF3O
O -0.417 -0.870 -1.808
C -0.560 1.341 1.796
H -1.500 0.785 -0.053
H -1.409 0.565 -3.429
C -1.242 -3.051 -1.492
H -1.868 -3.401 0.508
C 0.350 1.258 -2.512
C 0.593 0.093 -1.598
C 0.654 1.931 3.900
C -0.569 0.889 0.485
F -0.344 2.784 4.155
H -0.800 2.231 -3.970
H -1.485 1.600 2.290
C 0.651 1.478 2.470
H 2.758 0.437 0.040
H 2.782 1.266 2.372
H -0.079 -1.959 -0.071
H -1.410 -3.276 -2.537
C 1.828 0.694 0.531
C 1.846 1.157 1.843
H 1.078 2.057 -2.433
H 1.573 -0.347 -1.836
H 0.820 -2.488 -1.505
C -0.144 -2.098 -1.155
C -1.990 -3.603 -0.545
C -0.678 1.356 -3.350
Br -3.367 -4.828 -0.916
C 0.626 0.561 -0.155
F 0.506 0.899 4.746
F 1.797 2.541 4.231

Frequencies (harmonic, cm-1): 9, 13, 25, 46, 51, 76, 95, 124, 147, 174, 185, 211, 236, 258, 281, 309, 369, 399, 409, 424, 427, 502, 540, 576, 586, 618, 621, 645, 703, 744, 761, 782, 795, 851, 859, 870, 953, 959, 972, 980, 992, 997, 1014, 1025, 1037, 1089, 1108, 1123, 1131, 1169, 1177, 1200, 1206, 1226, 1230, 1284, 1289, 1307, 1320, 1338, 1345, 1358, 1369, 1422, 1449, 1450, 1516, 1555, 1632, 1667, 1677, 1692, 2966, 2986, 3038, 3158, 3170, 3177, 3189, 3192, 3210, 3211, 3211, 3258
Zero-point energy: 584.7 kJ/mol
Entropy at 298.15 K (vibrations below 60 cm^-1 counted as 60): 580.9 J/(mol K)
Rotational constants (GHz): 0.417, 0.117, 0.098